## Proton affinities (computed, isolated molecules, 298.15 K, machine-learned potential, ±2 kJ/mol)

### CC1CC(F)CO1

ion formed	atom	proton affinity (kJ/mol)
CC1CC(F)C[OH+]1	O	817

### CCC=C(O)CC=O

ion formed	atom	proton affinity (kJ/mol)
CCC=C(O)CC=[OH+]	O	831

### CC(=O)Oc1cccc(C(=O)NCS(C)(=O)=O)c1

ion formed	atom	proton affinity (kJ/mol)
CC(=O)Oc1cccc(C(=[OH+])NCS(C)(=O)=O)c1	O	887
CC(=[OH+])Oc1cccc(C(=O)NCS(C)(=O)=O)c1	O	842

### CCOc1coc(C(C)OCn2c(C(C)(C)C)cnc2F)c1

ion formed	atom	proton affinity (kJ/mol)
CCOc1coc(C(C)OCn2c(C(C)(C)C)c[nH+]c2F)c1	N	966
CCOc1coc(C(C)[OH+]Cn2c(C(C)(C)C)cnc2F)c1	O	837

### CC(=O)C1CCCC1C#N

ion formed	atom	proton affinity (kJ/mol)
CC(=[OH+])C1CCCC1C#N	O	826